# Bond dissociation enthalpies of COB(O)C1([N+](=O)[O-])CC1(F)S, computed (gas phase, 298.15 K, some bonds left out, ±0.5 kcal/mol)

bond	radicals formed	bond dissociation enthalpy (kcal/mol)
B-O	CO[B]C1([N+](=O)[O-])CC1(F)S + [OH]	150.0
B-O	C[O] + O=[N+]([O-])C1([B]O)CC1(F)S	139.4
C-B	CO[B]O + O=[N+]([O-])[C]1CC1(F)S	118.9
O-H	COB([O])C1([N+](=O)[O-])CC1(F)S + [H]	116.7
C-H	COB(O)C1([N+](=O)[O-])[CH]C1(F)S + [H]	110.1
C-F	COB(O)C1([N+](=O)[O-])C[C]1S + [F]	108.9
C-H	[CH2]OB(O)C1([N+](=O)[O-])CC1(F)S + [H]	98.4
C-O	[CH3] + [O]B(O)C1([N+](=O)[O-])CC1(F)S	95.1
S-H	COB(O)C1([N+](=O)[O-])CC1(F)[S] + [H]	84.3
C-S	COB(O)C1([N+](=O)[O-])C[C]1F + [SH]	80.9